Conformers, computed (gas phase, atoms numbered as in the SMILES, hydrogens last, machine-learned potential, ±0.004 eV)

C#C[C@H]1c2nnc(C=C)cc2C[C@@H](C#Cc2ncno2)[C@H]1C(C)C

conformer: shape | relative energy (eV)
- 1: N6-C7-C8-C9 180°; C13-C21-C22-C23 -178° | 0.000
- 2: N6-C7-C8-C9 175°; C13-C21-C22-C23 -55° | 0.003
- 3: N6-C7-C8-C9 175°; C13-C21-C22-C23 -177° | 0.012
- 4: N6-C7-C8-C9 0°; C13-C21-C22-C23 -60° | 0.050

CC(=O)CN(C)/C=C/c1ccc(C(F)(F)F)cc1

- 1: C1-C2-C4-N5 -33°; C2-C4-N5-C6 147°; C4-N5-C7-C8 8°; C7-C8-C9-C10 -19°; C11-C12-C13-F14 -37° | 0.000
- 2: C1-C2-C4-N5 -33°; C2-C4-N5-C6 146°; C4-N5-C7-C8 9°; C7-C8-C9-C10 163°; C11-C12-C13-F14 -179° | 0.002
- 3: C1-C2-C4-N5 -176°; C2-C4-N5-C6 69°; C4-N5-C7-C8 154°; C7-C8-C9-C10 -21°; C11-C12-C13-F14 -92° | 0.005
- 4: C1-C2-C4-N5 -180°; C2-C4-N5-C6 69°; C4-N5-C7-C8 154°; C7-C8-C9-C10 -23°; C11-C12-C13-F14 -88° | 0.006
- 5: C1-C2-C4-N5 -52°; C2-C4-N5-C6 -63°; C4-N5-C7-C8 -153°; C7-C8-C9-C10 -159°; C11-C12-C13-F14 -81° | 0.008

OC[C@H](Cl)C1CC1

- 1: H8-O1-C2-C3 58°; O1-C2-C3-Cl4 -61°; C2-C3-C5-C6 -88° | 0.000
- 2: H8-O1-C2-C3 -61°; O1-C2-C3-Cl4 63°; C2-C3-C5-C6 -159° | 0.018
- 3: H8-O1-C2-C3 59°; O1-C2-C3-Cl4 -62°; C2-C3-C5-C6 154° | 0.045
- 4: H8-O1-C2-C3 -61°; O1-C2-C3-Cl4 -174°; C2-C3-C5-C6 -158° | 0.054
- 5: H8-O1-C2-C3 -59°; O1-C2-C3-Cl4 63°; C2-C3-C5-C6 161° | 0.098

16
OC[C@H](Cl)C1CC1 conformer 1, 0.000 eV
O 2.007 -1.535 -1.531
C 1.385 -1.073 -0.356
C 0.444 0.090 -0.601
Cl 1.410 1.458 -1.285
C -0.265 0.530 0.636
C -1.562 -0.155 0.979
C -1.560 1.272 0.509
H 2.482 -0.792 -1.914
H 2.119 -0.785 0.403
H 0.798 -1.905 0.033
H -0.267 -0.170 -1.384
H 0.381 0.805 1.459
H -1.923 -0.908 0.294
H -1.767 -0.351 2.019
H -1.769 2.045 1.231
H -1.913 1.473 -0.491

16
OC[C@H](Cl)C1CC1 conformer 2, 0.018 eV
O -1.805 1.473 -1.023
C -1.489 0.102 -1.096
C -0.750 -0.395 0.134
Cl -1.852 -0.207 1.557
C 0.537 0.319 0.387
C 1.581 -0.340 1.232
C 1.778 -0.239 -0.256
H -2.374 1.592 -0.257
H -0.830 -0.018 -1.956
H -2.383 -0.506 -1.253
H -0.578 -1.468 0.048
H 0.452 1.395 0.440
H 1.343 -1.311 1.641
H 2.185 0.287 1.869
H 2.506 0.462 -0.631
H 1.678 -1.146 -0.836

16
OC[C@H](Cl)C1CC1 conformer 3, 0.045 eV
O 2.303 0.201 1.922
C 1.643 0.273 0.679
C 0.131 0.274 0.807
Cl -0.361 -1.286 1.560
C -0.534 0.495 -0.525
C -1.918 0.018 -0.839
C -0.732 -0.618 -1.512
H 2.019 -0.610 2.351
H 1.946 1.216 0.224
H 1.941 -0.541 0.013
H -0.175 1.033 1.525
H -0.263 1.457 -0.943
H -2.427 -0.565 -0.087
H -2.547 0.670 -1.425
H -0.557 -0.402 -2.555
H -0.467 -1.615 -1.195

16
OC[C@H](Cl)C1CC1 conformer 4, 0.054 eV
O 0.538 -1.964 1.122
C 1.158 -0.716 1.358
C 0.964 0.227 0.181
Cl 1.933 1.706 0.508
C -0.468 0.599 -0.043
C -0.892 1.093 -1.391
C -1.310 -0.277 -0.942
H -0.401 -1.808 1.004
H 2.217 -0.917 1.500
H 0.776 -0.239 2.266
H 1.384 -0.217 -0.720
H -0.957 1.040 0.815
H -0.127 1.160 -2.150
H -1.643 1.866 -1.430
H -2.343 -0.429 -0.671
H -0.828 -1.124 -1.407

CC(C)c1cccc(OC(=O)n2nc3c(n2)[C@H](C)CCO3)c1

- 1: C1-C2-C4-C5 -119°; C7-C8-O9-C10 117°; C8-O9-C10-O11 -1°; O9-C10-N12-N13 -2° | 0.000
- 2: C1-C2-C4-C5 62°; C7-C8-O9-C10 -129°; C8-O9-C10-O11 1°; O9-C10-N12-N13 -1° | 0.004
- 3: C1-C2-C4-C5 -59°; C7-C8-O9-C10 -60°; C8-O9-C10-O11 1°; O9-C10-N12-N13 1° | 0.009
- 4: C1-C2-C4-C5 -119°; C7-C8-O9-C10 90°; C8-O9-C10-O11 1°; O9-C10-N12-N13 179° | 0.018
- 5: C1-C2-C4-C5 -64°; C7-C8-O9-C10 64°; C8-O9-C10-O11 -1°; O9-C10-N12-N13 -180° | 0.019

CN[C@]1(NCc2ncncn2)CCCCC[C@]1(S)Cl

- 1: C1-N2-C3-N4 161°; N2-C3-N4-C5 -61°; C3-N4-C5-C6 156°; N4-C5-C6-N7 -23°; C16-C17-S18-H39 -166° | 0.000
- 2: C1-N2-C3-N4 -51°; N2-C3-N4-C5 -53°; C3-N4-C5-C6 152°; N4-C5-C6-N7 -22°; C16-C17-S18-H39 -37°; hydrogen bond N4-H···N7 2.18 Å | 0.003
- 3: C1-N2-C3-N4 144°; N2-C3-N4-C5 -70°; C3-N4-C5-C6 161°; N4-C5-C6-N7 -24°; C16-C17-S18-H39 -24° | 0.077
- 4: C1-N2-C3-N4 95°; N2-C3-N4-C5 -49°; C3-N4-C5-C6 -83°; N4-C5-C6-N7 126°; C16-C17-S18-H39 162° | 0.097
- 5: C1-N2-C3-N4 93°; N2-C3-N4-C5 -47°; C3-N4-C5-C6 -78°; N4-C5-C6-N7 -45°; C16-C17-S18-H39 -88° | 0.159

CN[C@]1(NCc2ncncn2)CCCCC[C@@]1(S)Cl

- 1: C1-N2-C3-N4 -62°; N2-C3-N4-C5 -55°; C3-N4-C5-C6 155°; N4-C5-C6-N7 -25°; C16-C17-S18-H39 38°; hydrogen bond N4-H···N7 2.20 Å | 0.000
- 2: C1-N2-C3-N4 -59°; N2-C3-N4-C5 -55°; C3-N4-C5-C6 155°; N4-C5-C6-N7 -26°; C16-C17-S18-H39 160°; hydrogen bond N4-H···N7 2.19 Å | 0.008
- 3: C1-N2-C3-N4 93°; N2-C3-N4-C5 -56°; C3-N4-C5-C6 169°; N4-C5-C6-N7 152°; C16-C17-S18-H39 -176° | 0.058
- 4: C1-N2-C3-N4 57°; N2-C3-N4-C5 65°; C3-N4-C5-C6 -176°; N4-C5-C6-N7 150°; C16-C17-S18-H39 -41° | 0.061
- 5: C1-N2-C3-N4 -59°; N2-C3-N4-C5 -49°; C3-N4-C5-C6 -100°; N4-C5-C6-N7 -63°; C16-C17-S18-H39 160° | 0.125